Molecules heated until they break, 1.5 ps at each temperature, calculated

| SMILES | first breaks at (K) | bonds broken | pieces |
| --- | --- | --- | --- |
| [N-]=[N+]=NNc1ccc2cccc(NN=[N+]=[N-])c2c1 | 1800 | 2 N=N | C10H8N4 and 2 N2 (nitrogen) |
| NNC(=O)c1ccc(NC23CC(Nc4ccc(C(=O)NN)cc4)(C2)C3)cc1 | 4000 | 5 C–C, C–N, N–H and 2 N–N | C8H9N2, C9H8N, CHNO, 2 H2N and CO (carbon monoxide) |
| O=C(OCl)c1ccc2c(c1)C1(C(=O)OCl)c3ccccc3C2c2ccccc21 | 4000 | 2 Cl–O, C~C and 2 C–C | C21H12ClO2, CO2 and Cl |
| C1C2CC3CC1CC([SiH2]C14CC5CC(CC(C5)C1)C4)(C2)C3 | 4000 | C–C and C–H | C20H31Si and H |